Calculated tautomers (isolated molecules, 298.15 K, ±0.3 to 0.7 kcal/mol)

tautomer A: tautomer B | ΔH (A to B) (kcal/mol) | ΔG (A to B) (kcal/mol) | B at equilibrium (%)
- O=CC(Br)NC(=O)c1ccccc1: OC=C(Br)N=C(O)c1ccccc1 | 16.4 | 17.0 | <1
- O=CC(Br)NC(=O)c1ccccc1: O=CC(Br)N=C(O)c1ccccc1 | 13.3 | 13.3 | <1
- O=CC(Br)NC(=O)c1ccccc1: O=C(NC(Br)=CO)c1ccccc1 | 7.9 | 8.6 | <1
- COC(=O)C1CCC(O)CC1: COC(O)=C1CCC(O)CC1 | 27.9 | 27.5 | <1
- NC(=O)c1cnccc1Br: N=C(O)c1cnccc1Br | 11.3 | 11.6 | <1
- COC(=O)C(CCSC)CC(F)(F)F: COC(O)=C(CCSC)CC(F)(F)F | 25.4 | 25.1 | <1
- CC(=O)OC(C)(C)CC(F)(F)F: C=C(O)OC(C)(C)CC(F)(F)F | 28.0 | 28.9 | <1
- C[SiH2]CC(=O)O: C[SiH2]C=C(O)O | 21.0 | 21.1 | <1
- CC#CCC(=O)NCc1ccc(Cl)cc1: CC#CC=C(O)NCc1ccc(Cl)cc1 | 17.6 | 17.8 | <1
- CC#CCC(=O)NCc1ccc(Cl)cc1: CC#CCC(O)=NCc1ccc(Cl)cc1 | 16.4 | 16.7 | <1
- CC(=O)Oc1cocn1: C=C(O)Oc1cocn1 | 26.0 | 26.7 | <1